# Geometry (calculated, isolated molecules, Å, at the energy minimum)

19
C6H7NO4S
H -1.689 1.034 -0.543
O -0.909 -1.194 1.801
C 2.357 1.106 -1.133
H 3.001 1.188 -1.994
C 0.942 0.990 -1.202
H -1.420 1.323 1.177
O -2.847 -0.800 0.707
C 0.352 0.900 0.030
O -0.096 -2.424 -0.261
H -0.196 -1.791 1.525
H 0.376 0.970 -2.122
C 2.814 1.100 0.153
C -1.485 -0.703 0.660
H 3.831 1.175 0.498
C -1.102 0.729 0.320
N -0.963 -1.599 -0.526
S 1.535 0.951 1.279
H -3.062 -1.566 1.250
O -1.437 -1.389 -1.619
SMILES: O=[N+]([O-])C(O)(O)Cc1cccs1

16
C3H4F3NO5
F 2.610 0.595 -0.493
H -2.234 0.786 -0.329
C 2.040 -0.355 0.255
O 0.794 -0.026 0.650
C -1.467 0.437 0.355
H -0.351 -0.904 -1.468
O 0.001 -0.004 -1.543
H 0.826 2.049 -1.065
O 0.120 1.921 -0.423
F 2.775 -0.528 1.338
O -2.284 -1.235 1.736
C -0.105 0.580 -0.311
N -1.777 -0.989 0.662
F 2.072 -1.484 -0.447
O -1.526 -1.821 -0.207
H -1.494 0.979 1.292
SMILES: O=[N+]([O-])CC(O)(O)OC(F)(F)F

22
C8H8ClNO4
H -0.552 -2.085 -0.145
O 0.787 1.205 1.649
C 1.669 0.281 -2.242
H 0.664 -1.144 2.241
H 0.330 1.628 2.390
C 0.433 -0.182 -0.221
H 0.213 -2.779 -2.403
O -0.222 -0.845 2.019
H 1.527 1.625 -0.575
C -1.507 0.781 0.969
H -2.149 0.041 0.504
C 1.293 -0.959 -2.739
H -1.491 1.706 0.399
O -1.492 1.839 3.041
C -0.082 0.246 1.140
C 0.491 -1.817 -1.998
C 1.233 0.668 -0.980
H 2.296 0.930 -2.835
Cl 1.837 -1.446 -4.307
O -3.216 0.628 2.539
N -2.125 1.099 2.291
C 0.062 -1.421 -0.738
SMILES: O=[N+]([O-])CC(O)(O)c1ccc(Cl)cc1

29
C10H13NO5
O -1.888 2.002 4.955
N -1.816 2.567 3.874
H -0.540 -1.383 1.888
C 1.359 -0.247 -0.910
C -1.393 1.771 2.715
O -2.070 3.748 3.687
C -1.269 2.397 1.484
H -1.247 -0.023 3.865
C -0.736 -0.327 1.787
H 2.584 -2.346 -3.438
H 2.956 -0.300 -2.316
C -0.867 1.637 0.396
H 1.906 -0.723 -0.094
H 0.200 -2.228 -3.312
C -0.130 -0.525 -0.666
C -1.134 0.421 2.889
H -1.484 3.450 1.395
O -0.403 -1.866 -0.393
H -1.744 -0.258 -1.686
H 1.380 -0.181 -3.064
C 1.932 -0.675 -2.261
H 2.461 -2.697 -1.714
C 1.991 -2.164 -2.540
O 0.703 -2.765 -2.694
C -0.601 0.274 0.538
H -0.087 -2.378 -1.159
H 1.511 0.828 -0.810
H -0.767 2.099 -0.576
O -0.807 -0.107 -1.841
SMILES: O=[N+]([O-])c1ccc(C(O)(O)CCCO)cc1

22
C8H8ClNO4
C -1.772 -0.068 -1.079
C -1.540 -0.733 1.246
H 0.371 -0.337 2.136
O 2.153 1.024 1.364
C -0.464 0.398 -1.065
H 1.467 2.625 -0.327
H 2.347 -0.434 -1.638
H -1.985 -1.171 2.125
O 1.915 1.894 -0.764
C 0.310 0.299 0.090
O -4.106 -1.584 1.119
C 2.593 -0.342 -0.586
H 3.108 1.155 1.344
H -0.042 0.850 -1.951
C -0.231 -0.270 1.243
Cl 4.332 0.016 -0.462
C -2.284 -0.626 0.081
C 1.755 0.764 0.052
O -4.290 -1.048 -0.972
N -3.666 -1.124 0.076
H -2.389 -0.004 -1.960
H 2.417 -1.280 -0.070
SMILES: O=[N+]([O-])c1ccc(C(O)(O)CCl)cc1

22
C8H8BrNO4
H -0.801 0.937 2.385
H -2.089 1.096 1.187
C -1.768 -0.870 1.819
H -1.690 0.495 -1.188
O 3.799 0.450 -2.489
O -2.277 -1.571 0.749
C 0.287 0.443 -2.007
H -3.167 -1.570 2.883
H -0.024 0.425 -3.040
H -1.554 -1.806 0.158
H 3.154 0.483 -0.192
C 2.094 0.479 -0.387
H 1.498 0.524 1.667
N 2.616 0.407 -2.788
O -2.745 -0.714 2.748
C 1.161 0.506 0.640
Br -0.262 -1.980 2.604
C 1.636 0.442 -1.694
C -0.631 0.478 -0.966
O 2.185 0.335 -3.930
C -1.216 0.508 1.476
C -0.207 0.501 0.365
SMILES: O=[N+]([O-])c1ccc(CC(O)(O)Br)cc1